## Conformers, computed (isolated molecules, atoms numbered as in the SMILES, hydrogens last, ±0.1 kcal/mol)

### C[C@H](O[C@H]1SCC(C(F)(F)F)(C(F)(F)F)C[C@@H]1CCO)N(C)C

{"conformer": "1", "shape": "C1-C2-O3-C4 173°; C2-O3-C4-S5 89°; C6-C7-C8-F9 -170°; C6-C7-C12-F13 -169°; C16-C17-C18-C19 -178°; hydrogen bond O20-H···O3 2.05 Å", "relative_energy_kcal_per_mol": 0.00}
{"conformer": "2", "shape": "C1-C2-O3-C4 87°; C2-O3-C4-S5 73°; C6-C7-C8-F9 -51°; C6-C7-C12-F13 -169°; C16-C17-C18-C19 -53°", "relative_energy_kcal_per_mol": 3.32}
{"conformer": "3", "shape": "C1-C2-O3-C4 88°; C2-O3-C4-S5 83°; C6-C7-C8-F9 -170°; C6-C7-C12-F13 -160°; C16-C17-C18-C19 148°; O3 on C4 equatorial; C8 on C7 equatorial; C12 on C7 axial; C18 on C17 equatorial", "relative_energy_kcal_per_mol": 3.72}
{"conformer": "4", "shape": "C1-C2-O3-C4 169°; C2-O3-C4-S5 148°; C6-C7-C8-F9 -178°; C6-C7-C12-F13 64°; C16-C17-C18-C19 157°; O3 on C4 axial; C8 on C7 axial; C12 on C7 equatorial; C18 on C17 axial", "relative_energy_kcal_per_mol": 4.88}
{"conformer": "5", "shape": "C1-C2-O3-C4 134°; C2-O3-C4-S5 143°; C6-C7-C8-F9 55°; C6-C7-C12-F13 59°; C16-C17-C18-C19 147°", "relative_energy_kcal_per_mol": 5.70}

### C[C@H](O[C@@H]1SCC(C(F)(F)F)(C(F)(F)F)C[C@@H]1CCO)N(C)C

{"conformer": "1", "shape": "C1-C2-O3-C4 166°; C2-O3-C4-S5 -79°; C6-C7-C8-F9 -41°; C6-C7-C12-F13 -51°; C16-C17-C18-C19 176°; O3 on C4 axial; C8 on C7 axial; C12 on C7 equatorial; C18 on C17 equatorial", "relative_energy_kcal_per_mol": 0.00}
{"conformer": "2", "shape": "C1-C2-O3-C4 167°; C2-O3-C4-S5 -75°; C6-C7-C8-F9 -51°; C6-C7-C12-F13 -161°; C16-C17-C18-C19 66°; O3 on C4 axial; C8 on C7 equatorial; C12 on C7 axial; C18 on C17 equatorial", "relative_energy_kcal_per_mol": 0.89}
{"conformer": "3", "shape": "C1-C2-O3-C4 123°; C2-O3-C4-S5 -70°; C6-C7-C8-F9 79°; C6-C7-C12-F13 -51°; C16-C17-C18-C19 61°; O3 on C4 axial; C8 on C7 axial; C12 on C7 equatorial; C18 on C17 equatorial", "relative_energy_kcal_per_mol": 1.21}
{"conformer": "4", "shape": "C1-C2-O3-C4 168°; C2-O3-C4-S5 -74°; C6-C7-C8-F9 68°; C6-C7-C12-F13 -41°; C16-C17-C18-C19 -42°; O3 on C4 axial; C8 on C7 equatorial; C12 on C7 axial; C18 on C17 equatorial", "relative_energy_kcal_per_mol": 2.63}
{"conformer": "5", "shape": "C1-C2-O3-C4 119°; C2-O3-C4-S5 -70°; C6-C7-C8-F9 -162°; C6-C7-C12-F13 -51°; C16-C17-C18-C19 -46°; O3 on C4 axial; C8 on C7 axial; C12 on C7 equatorial; C18 on C17 equatorial", "relative_energy_kcal_per_mol": 3.62}

### C[C@H](OC[C@H]1CCCCN[C@@H]([Si](C)(C)C)S1)c1ccncc1N

{"conformer": "1", "shape": "C1-C2-O3-C4 145°; C2-O3-C4-C5 75°; O3-C4-C5-C6 63°; N10-C11-Si12-C13 -177°; C1-C2-C17-C18 -107°; hydrogen bond N23-H···O3 2.12 Å", "relative_energy_kcal_per_mol": 0.00}
{"conformer": "2", "shape": "C1-C2-O3-C4 176°; C2-O3-C4-C5 -77°; O3-C4-C5-C6 -48°; N10-C11-Si12-C13 -176°; C1-C2-C17-C18 -106°; hydrogen bond N23-H···O3 2.10 Å", "relative_energy_kcal_per_mol": 1.53}
{"conformer": "3", "shape": "C1-C2-O3-C4 76°; C2-O3-C4-C5 -173°; O3-C4-C5-C6 -66°; N10-C11-Si12-C13 -57°; C1-C2-C17-C18 -104°; hydrogen bond N23-H···O3 2.08 Å", "relative_energy_kcal_per_mol": 1.58}
{"conformer": "4", "shape": "C1-C2-O3-C4 172°; C2-O3-C4-C5 -177°; O3-C4-C5-C6 172°; N10-C11-Si12-C13 73°; C1-C2-C17-C18 -105°; hydrogen bond N23-H···O3 2.12 Å", "relative_energy_kcal_per_mol": 2.16}
{"conformer": "5", "shape": "C1-C2-O3-C4 167°; C2-O3-C4-C5 179°; O3-C4-C5-C6 171°; N10-C11-Si12-C13 -50°; C1-C2-C17-C18 -107°; hydrogen bond N23-H···O3 2.13 Å", "relative_energy_kcal_per_mol": 2.63}